Geometry of CC#C[C@](O)(CC(C)(C)C)OC, C10H18O2, computed (isolated molecules, Å, at the energy minimum):

Rotational constants (GHz): 1.092, 0.671, 0.534

30
CC#C[C@](O)(CC(C)(C)C)OC
C 3.1401 -0.9981 -2.2464
C 2.3037 -0.6868 -1.0922
C 1.5817 -0.4226 -0.1623
C 0.7396 -0.1254 1.0174
O 1.3434 -0.7213 2.1546
C -0.6563 -0.7372 0.9360
C -1.7185 -0.1433 -0.0057
C -2.8389 -1.1826 -0.0933
C -2.3124 1.1495 0.5544
C -1.1811 0.1147 -1.4113
O 0.5954 1.2582 1.1986
C 1.8073 1.9614 1.4002
H 3.5352 -2.0093 -2.1741
H 2.5620 -0.9218 -3.1655
H 3.9781 -0.3071 -2.3126
H 2.2793 -0.8333 1.9750
H -0.4993 -1.7873 0.6821
H -1.0398 -0.7121 1.9587
H -3.6640 -0.8030 -0.6972
H -2.4801 -2.1066 -0.5489
H -3.2276 -1.4211 0.8981
H -3.1315 1.4847 -0.0847
H -1.5680 1.9383 0.6109
H -2.7128 0.9875 1.5566
H -0.4233 0.8970 -1.4092
H -1.9974 0.4344 -2.0615
H -0.7387 -0.7860 -1.8391
H 1.5383 3.0083 1.5006
H 2.3053 1.6311 2.3123
H 2.4802 1.8399 0.5484